Conformers of CC(=O)/C=C\C(=O)CC(C)=O, computed (gas phase, atoms numbered as in the SMILES, hydrogens last, from a machine-learned potential, ±0.4 kJ/mol)

conformer: shape | energy above the lowest (kJ/mol)
1: C1-C2-C4-C5 127°; C4-C5-C6-O7 -173°; C5-C6-C8-C9 -68°; C6-C8-C9-C10 178° | 0.0
2: C1-C2-C4-C5 -174°; C4-C5-C6-O7 93°; C5-C6-C8-C9 45°; C6-C8-C9-C10 114° | 1.0
3: C1-C2-C4-C5 174°; C4-C5-C6-O7 113°; C5-C6-C8-C9 126°; C6-C8-C9-C10 35° | 3.4
4: C1-C2-C4-C5 139°; C4-C5-C6-O7 166°; C5-C6-C8-C9 -65°; C6-C8-C9-C10 -107° | 3.6